# Isomers, computed (gas phase, 298.15 K)

## C10H13NS (±0.01 eV)

isomer: ΔH relative to the lowest isomer listed (eV)
c1nc2c(s1)[C@H]1CCCC[C@H]1C2: 0.000
c1nc2c(s1)[C@H]1CCCC[C@@H]1C2: 0.049

## C14H17NO2 (±0.03 eV)

C=C(CO/C=C\CC(C)=O)c1ccc(N)cc1: 0.000
O=C(CC1CCC1)O/N=C/Cc1ccccc1: 0.919
CC(C)(C)[C@H]1[C@H]2[C@@H](c3ccc([N+](=O)[O-])cc3)[C@H]21: 3.612

## C15H26 (±0.011 eV)

CC(C)(C)[C@H]1CC[C@H]2[C@@H]3CCCCC[C@@]321: 0.000
CC(C)(C)[C@H]1CC[C@@H]2[C@H]3CCCCC[C@]321: 0.133
CC(C)(C)[C@H]1CC[C@@H]2[C@@H]3CCCCC[C@]321: 0.721

## C10H18ClN (±0.02 eV)

N[C@]12CCCC[C@@H]1[C@@H](Cl)CCC2: 0.000
CC(C)[C@H]1[C@H](N)CC[C@H]2C[C@]21Cl: 1.397

## C6H9FO2S (±0.009 eV)

C=C(F)CO/C=C/[S@](C)=O: 0.000
C=C(F)CO/C=C\[S@](C)=O: 0.140

## C5H10N2 (±0.007 eV)

C=CCN/C=C\N: 0.000
C=CCN/C=C/N: 0.106

## C8H19PSi (±0.02 eV)

C/C(=C/[Si](C)(C)C)P(C)C: 0.000
CP(C)[C@H]1C[C@@H]1[Si](C)(C)C: 0.200
CP(C)[C@@H]1CC[C@@H]([SiH3])CC1: 0.597

## C7H6N2O2 (±0.02 eV)

NC(=O)c1cccc(C=O)n1: 0.000
NC(=O)c1cncc(C=O)c1: 0.285
NC(=O)c1ccncc1C=O: 0.364
NC(=O)c1cnccc1C=O: 0.401
C#Cc1c[nH]c(OC(C)=O)n1: 1.926
C#Cc1c[nH]c(C(=O)OC)n1: 1.995
C#Cc1nc(OC(C)=O)c[nH]1: 2.003
C#Cc1nc(C(=O)OC)c[nH]1: 2.045
C=Cc1cccc([N+](=O)[O-])n1: 3.745
C=Cc1cncc([N+](=O)[O-])c1: 3.866
C=Cc1ccncc1[N+](=O)[O-]: 3.993
C=Cc1cnccc1[N+](=O)[O-]: 4.014